## Isomers, calculated (gas phase, 298.15 K)

### C14H18ClN5O4 (±0.04 eV)

isomer	ΔH relative to the lowest isomer listed (eV)
CO[C@@H]1Oc2cnnnc2CC[C@@]1(C=O)/C=N/[C@]1(C)NC[C@H](Cl)O1	1.552
CC(C)N1[C@@H](/C=C(\C(N)=O)c2cnc(NO)c(Cl)n2)C[C@H]1C(=O)O	0.000

### C15H15FO (±0.03 eV)

isomer	ΔH relative to the lowest isomer listed (eV)
C=C/C=C(/C(=O)C1CCC1)c1ccc(F)cc1	1.854
COCc1cccc(Cc2ccc(F)cc2)c1	0.603
COc1ccc(-c2cccc(CCF)c2)cc1	0.368
O[C@@H](Cc1ccccc1)Cc1ccc(F)cc1	0.000

### C10H18O2Si (±0.01 eV)

isomer	ΔH relative to the lowest isomer listed (eV)
CC(=O)[C@@H]1CC[C@@H]([Si](C)(C)C)C1=O	0.027
CC(=O)[C@@H]1CC[C@H]([Si](C)(C)C)C1=O	0.000